Relaxed molecules, calculated positions (Å). Atoms in the order of the SMILES, hydrogens last

FC/C=C/c1cccc(-c2ccncc2)c1

atom x y z
F1 -3.762 -2.591 2.856
C2 -2.576 -3.200 2.450
C3 -1.744 -2.230 1.689
C4 -0.509 -1.893 2.071
C5 0.405 -0.977 1.377
C6 1.730 -0.892 1.810
C7 2.635 -0.057 1.167
C8 2.228 0.708 0.084
C9 0.902 0.651 -0.358
C10 0.458 1.476 -1.501
C11 -0.795 2.088 -1.516
C12 -1.163 2.857 -2.612
N13 -0.384 3.055 -3.679
C14 0.813 2.465 -3.660
C15 1.274 1.680 -2.612
C16 0.004 -0.189 0.295
H17 -2.058 -3.549 3.342
H18 -2.858 -4.055 1.837
H19 -2.191 -1.820 0.791
H20 -0.113 -2.342 2.976
H21 2.052 -1.491 2.652
H22 3.657 0.002 1.515
H23 2.927 1.373 -0.405
H24 -1.469 1.989 -0.676
H25 -2.129 3.344 -2.633
H26 1.435 2.624 -4.531
H27 2.248 1.215 -2.675
H28 -1.017 -0.239 -0.058

Bonds of each atom but hydrogen, with their lengths:
F1: C2 1.394
C2: F1 1.394, C3 1.487, H17 1.089, H18 1.089
C3: C2 1.487, C4 1.336, H19 1.084
C4: C3 1.336, C5 1.468, H20 1.085
C5: C4 1.468, C6 1.397, C16 1.397
C6: C5 1.397, C7 1.389, H21 1.082
C7: C6 1.389, C8 1.387, H22 1.081
C8: C7 1.387, C9 1.399, H23 1.082
C9: C8 1.399, C10 1.478, C16 1.392
C10: C9 1.478, C11 1.395, C15 1.393
C11: C10 1.395, C12 1.389, H24 1.082
C12: C11 1.389, N13 1.336, H25 1.082
N13: C12 1.336, C14 1.335
C14: N13 1.335, C15 1.388, H26 1.082
C15: C10 1.393, C14 1.388, H27 1.081
C16: C5 1.397, C9 1.392, H28 1.081

Double bond: C3=C4
Aromatic bonds: C5:C6, C5:C16, C6:C7, C7:C8, C8:C9, C9:C16, C10:C11, C10:C15, C11:C12, C12:N13, N13:C14, C14:C15

O=P(O)(O)O/C=C/CO

atom x y z
O1 -0.653 1.525 2.290
P2 -0.122 0.171 2.317
O3 -0.810 -0.834 3.312
O4 1.399 0.032 2.697
O5 -0.197 -0.623 0.952
C6 -0.003 0.052 -0.241
C7 0.230 -0.613 -1.364
C8 0.390 0.100 -2.665
O9 -0.625 -0.251 -3.596
H10 -1.755 -0.673 3.388
H11 1.687 0.748 3.270
H12 -0.084 1.130 -0.174
H13 0.277 -1.694 -1.356
H14 0.411 1.181 -2.498
H15 1.326 -0.180 -3.145
H16 -1.472 -0.072 -3.183

Bonds of each atom but hydrogen, with their lengths:
O1: P2 1.455
P2: O1 1.455, O3 1.573, O4 1.574, O5 1.581
O3: P2 1.573, H10 0.962
O4: P2 1.574, H11 0.961
O5: P2 1.581, C6 1.384
C6: O5 1.384, C7 1.326, H12 1.083
C7: C6 1.326, C8 1.492, H13 1.082
C8: C7 1.492, O9 1.421, H14 1.094, H15 1.089
O9: C8 1.421, H16 0.959

Double bonds: O1=P2, C6=C7